Calculated forces (nN, ±0.014) and positions (pm), a distorted molecule. Atoms in the order of the SMILES, hydrogens last

CO/C(Cc1ccc(C#N)cc1)=N\CSC

Energy above the relaxed shape: 85 zJ

30
forces, positions
C 0.643 -0.799 0.630 164.7 197.0 131.1
O 2.025 0.420 2.726 198.6 99.9 31.4
C -3.080 1.364 -2.441 127.3 85.8 -77.1
C 1.249 -3.314 -0.702 -9.9 155.2 -84.0
C 1.317 1.372 -0.030 -110.8 85.0 3.2
C -2.538 -3.515 2.021 -93.2 -45.7 40.3
C 0.296 0.426 -0.381 -190.6 -109.5 122.7
C 3.204 -2.397 -0.866 -303.8 -33.6 167.0
C -4.930 -2.999 3.775 -395.5 -97.8 251.1
N 3.268 2.186 -2.656 -475.4 -152.7 319.7
C 2.446 1.449 -1.648 -317.7 97.8 132.5
C -3.386 0.793 0.960 -216.3 156.9 52.4
N -0.610 0.865 0.452 164.6 13.9 -175.5
C 0.890 -1.541 -1.306 288.6 -53.9 -158.3
S -0.332 -1.243 0.640 263.7 -215.0 -82.6
C 2.922 1.011 -2.173 165.3 -299.4 -210.5
H -0.400 -0.285 0.370 64.0 182.3 166.7
H -0.651 -0.189 -0.614 237.3 183.9 212.7
H 0.233 0.758 -0.786 173.6 297.9 95.8
H 0.133 2.048 0.547 -4.3 257.7 -61.3
H -0.122 0.196 -0.614 -40.5 143.3 -186.7
H 0.626 -0.011 -0.175 -11.5 -105.9 5.1
H -0.005 2.258 -0.715 -181.9 -217.4 153.9
H -0.775 0.841 0.180 -400.9 152.5 169.3
H 0.135 -0.293 0.203 -228.4 261.2 23.2
H -0.010 0.592 0.410 331.5 -76.1 -257.0
H -0.052 0.293 -0.106 362.4 -5.9 -94.3
H -0.203 -1.037 0.716 143.6 -398.4 -177.8
H -0.593 0.347 -0.397 74.7 -245.0 -228.2
H -1.699 0.405 1.988 228.9 -308.6 -305.6